**Geometry and vibrations (calculated, gas phase, Å, at the energy minimum)**

O=C(Nc1nnnc2cscc12)[C@H]1CN[C@@H]2CCCO[C@H]21, C13H15N5O2S

Harmonic vibrations (cm^-1): 6, 21, 44, 55, 80, 130, 153, 154, 182, 208, 253, 266, 289, 312, 350, 367, 399, 434, 451, 474, 498, 504, 540, 567, 572, 591, 627, 641, 655, 686, 707, 759, 777, 792, 802, 814, 819, 863, 874, 892, 899, 908, 914, 932, 945, 966, 992, 1015, 1031, 1035, 1076, 1086, 1119, 1136, 1140, 1165, 1170, 1185, 1203, 1218, 1218, 1230, 1267, 1275, 1296, 1298, 1312, 1334, 1345, 1366, 1377, 1380, 1384, 1397, 1412, 1422, 1434, 1469, 1479, 1486, 1489, 1499, 1510, 1516, 1551, 1617, 1760, 2948, 2998, 3002, 3018, 3047, 3070, 3086, 3095, 3100, 3127, 3137, 3268, 3288, 3481, 3502
Zero-point energy: 7.751 eV
Entropy at 298.15 K (vibrations below 60 cm^-1 counted as 60): 554.6 J/(mol K)
Rotational constants (GHz): 0.609, 0.161, 0.134

36
O=C(Nc1nnnc2cscc12)[C@H]1CN[C@@H]2CCCO[C@H]21
O -0.8144 -2.0484 -0.2505
H -2.1303 2.4662 3.0177
H -3.7066 -0.0647 -0.9430
N 4.2757 -1.1576 -0.6527
N 3.0168 -0.6068 -0.6997
C 1.9444 -1.3431 -0.8705
C -1.7691 2.5949 1.9982
H -0.2835 3.9208 -0.0034
H 0.0756 -3.7262 -1.3440
C -0.3140 3.0748 1.9843
C -1.8189 1.3024 1.2192
H 0.9806 0.4132 -0.9472
H -1.5909 0.3033 -1.9335
C 1.1472 -3.7750 -1.2959
N 0.7857 -0.5835 -0.9629
H -1.8051 2.2911 -0.6645
H -0.2279 4.0607 2.4425
S 1.9610 -5.2513 -1.4693
C -0.4990 -0.9386 -0.6266
H -3.7436 1.4828 0.6480
H -2.8777 -1.2066 0.1145
C 2.0455 -2.7565 -1.0391
C 0.2460 3.1508 0.5703
H -2.4111 3.3355 1.5091
C 3.4965 -4.5889 -1.2187
H 1.3059 3.3896 0.5780
C -1.2161 1.5084 -0.1611
C -2.8994 -0.1740 -0.2227
O 0.1329 1.9080 -0.1266
H -1.2166 0.5462 1.7377
C -1.5230 0.1774 -0.8521
N -3.1265 0.7315 0.9336
H 4.3922 -5.1841 -1.2381
C 3.3919 -3.2294 -1.0033
N 4.4752 -2.4111 -0.7966
H 0.3006 2.3881 2.5690

O=C(Nc1nnncc1/N=C/c1ncco1)c1ccccn1, C13H9N7O2

Harmonic vibrations (cm^-1): 20, 29, 39, 56, 71, 75, 114, 118, 142, 168, 188, 208, 286, 302, 307, 352, 408, 416, 449, 459, 506, 517, 607, 624, 626, 628, 651, 673, 705, 719, 732, 760, 778, 784, 806, 829, 858, 882, 916, 927, 930, 935, 945, 960, 982, 991, 1016, 1021, 1023, 1062, 1105, 1113, 1116, 1141, 1144, 1165, 1167, 1226, 1264, 1286, 1309, 1311, 1326, 1328, 1358, 1415, 1425, 1473, 1502, 1534, 1539, 1565, 1582, 1608, 1621, 1642, 1708, 1761, 3112, 3186, 3188, 3199, 3215, 3226, 3278, 3307, 3550
Zero-point energy: 5.988 eV
Entropy at 298.15 K (vibrations below 60 cm^-1 counted as 60): 570.4 J/(mol K)
Rotational constants (GHz): 0.305, 0.220, 0.136

31
O=C(Nc1nnncc1/N=C/c1ncco1)c1ccccn1
N 0.3029 -1.6542 1.2553
H 5.7458 -1.7333 0.3979
H -2.7523 0.1713 -0.1662
H -1.9565 3.5151 -4.4925
N -1.8751 0.0320 0.3189
C -1.6929 2.9959 -3.5831
C 4.6761 -1.8257 0.3672
O 2.5985 -2.2872 -0.1910
C 1.4428 -1.3082 1.7040
N -3.2298 -1.2342 3.3271
C -0.4542 3.1780 -2.9827
C -2.6041 2.1292 -2.9893
C -1.1493 1.6427 -1.3020
H 0.7649 2.5877 -1.2864
C -0.8259 -1.3779 2.0193
C -0.1729 2.4891 -1.8113
N -3.0804 -0.6300 2.1621
H -0.2746 -2.5010 3.7687
H 0.2760 3.8457 -3.4166
N -2.2152 -1.8417 3.9102
C -1.0461 -1.9276 3.2717
H 1.5894 -0.7423 2.6226
C 3.8977 -2.4090 -0.5738
C -1.9129 -0.6586 1.5222
H 4.0835 -2.9165 -1.5008
N 3.8642 -1.3216 1.3676
C 2.6619 -1.6236 0.9825
C -0.8732 0.8989 -0.0278
H -3.5796 1.9680 -3.4276
N -2.3448 1.4570 -1.8682
O 0.1363 1.0821 0.6222

O=C(Nc1nnncc1/N=C\c1ncco1)c1ccccn1, C13H9N7O2

Harmonic vibrations (cm^-1): 28, 33, 41, 59, 68, 80, 115, 135, 141, 172, 196, 214, 286, 306, 310, 386, 410, 438, 450, 480, 539, 555, 581, 626, 628, 638, 648, 684, 705, 720, 729, 761, 774, 785, 798, 830, 836, 884, 915, 927, 928, 932, 947, 956, 967, 991, 1014, 1016, 1023, 1062, 1106, 1113, 1116, 1144, 1147, 1165, 1165, 1217, 1263, 1286, 1306, 1309, 1325, 1330, 1389, 1409, 1415, 1472, 1502, 1530, 1544, 1559, 1577, 1600, 1621, 1642, 1721, 1758, 3168, 3186, 3190, 3199, 3215, 3226, 3278, 3307, 3541
Zero-point energy: 6.000 eV
Entropy at 298.15 K (vibrations below 60 cm^-1 counted as 60): 564.9 J/(mol K)
Rotational constants (GHz): 0.440, 0.204, 0.153

31
O=C(Nc1nnncc1/N=C\c1ncco1)c1ccccn1
H -4.2275 1.0569 -3.4109
C -2.1797 0.2703 -3.4354
H -0.6703 -3.5615 -2.4645
C -3.4393 0.4671 -2.9811
C 0.1856 -3.0112 -2.0971
H -0.6935 2.4494 1.7848
H 2.3105 -0.6351 0.8793
N -3.6051 -0.2366 -1.8032
C 0.0772 -2.2053 -0.9720
N 2.4282 -2.5997 -2.3330
H 0.1531 3.9149 3.6537
C 0.7335 3.0771 3.2951
N 1.3923 -0.7051 0.4585
C 1.0462 1.2135 1.8474
H -1.6198 0.6046 -4.2877
C 2.6868 1.6980 3.3559
O -1.5368 -0.5519 -2.5640
C 1.2657 -1.5668 -0.6267
C 0.2564 2.2762 2.2668
O -0.4720 0.5827 0.1253
C 0.5576 0.3423 0.7257
C -2.4552 -0.8077 -1.6083
N -1.0469 -2.2173 -0.1548
N 2.3993 -1.7935 -1.2919
H 3.6557 1.4427 3.7631
C 1.9717 2.7835 3.8505
C -2.1426 -1.6459 -0.4589
N 2.2392 0.9196 2.3714
H -2.9779 -1.7542 0.2237
N 1.3244 -3.1878 -2.7621
H 2.3831 3.3809 4.6504